## Computed enthalpies of isomers (gas phase, 298.15 K)

### C8H12N2O4 (±0.01 eV)

| isomer | relative enthalpy (eV) |
| --- | --- |
| CC(=O)N/C=C\C(=O)OCNC(C)=O | 0.000 |
| CC(=O)N/C=C/C(=O)OCNC(C)=O | 0.234 |

### C7H9F3O2 (±0.01 eV)

| isomer | relative enthalpy (eV) |
| --- | --- |
| CC(=O)[C@@H]1C[C@H](C(F)(F)F)CO1 | 0.000 |
| CC(=O)[C@@H]1C[C@@H](C(F)(F)F)CO1 | 0.000 |

### C9H8ClFO (±0.02 eV)

| isomer | relative enthalpy (eV) |
| --- | --- |
| O=CC[C@@H](F)c1ccc(Cl)cc1 | 0.227 |
| O=CC[C@@H](Cl)c1ccc(F)cc1 | 0.224 |
| O=C(CCF)c1ccc(Cl)cc1 | 0.000 |
| O=C[C@@H](CCl)c1ccc(F)cc1 | 0.252 |

### C12H18O2 (±0.01 eV)

| isomer | relative enthalpy (eV) |
| --- | --- |
| C=C[C@@H](OC/C=C\C1CCC1)C(C)=O | 0.027 |
| C=C[C@@H](OC/C=C/C1CCC1)C(C)=O | 0.000 |

### C12H11BrO (±0.01 eV)

| isomer | relative enthalpy (eV) |
| --- | --- |
| Br[C@H]1C=C[C@@H](Oc2ccccc2)C=C1 | 0.030 |
| Br[C@H]1C=C[C@H](Oc2ccccc2)C=C1 | 0.000 |

### C13H10F4O (±0.012 eV)

| isomer | relative enthalpy (eV) |
| --- | --- |
| Fc1ccc([C@H]2C=C[C@H](OC(F)(F)F)C=C2)cc1 | 0.010 |
| Fc1ccc([C@H]2C=C[C@@H](OC(F)(F)F)C=C2)cc1 | 0.000 |